Relaxed molecules: calculated positions (Å); atoms in the order of the SMILES, hydrogens last

S=C=NCc1ccco1

14
S=C=NCc1ccco1
S 0.934 -2.490 2.876
C 0.666 -0.992 2.470
N 0.442 0.163 2.261
C 0.371 1.117 1.181
C -0.010 0.494 -0.109
C -1.127 0.560 -0.876
C -0.892 -0.299 -1.997
C 0.345 -0.820 -1.815
O 0.902 -0.346 -0.668
H 1.344 1.603 1.101
H -0.364 1.875 1.441
H -2.006 1.144 -0.667
H -1.553 -0.500 -2.820
H 0.947 -1.508 -2.378

Bonds of each atom but hydrogen, with their lengths:
S1: C2 1.575
C2: S1 1.575, N3 1.195
N3: C2 1.195, C4 1.443
C4: N3 1.443, C5 1.482, H10 1.091, H11 1.087
C5: C4 1.482, C6 1.357, O9 1.360
C6: C5 1.357, C7 1.432, H12 1.076
C7: C6 1.432, C8 1.355, H13 1.075
C8: C7 1.355, O9 1.360, H14 1.074
O9: C5 1.360, C8 1.360

Angles: S1–C2–N3 175°, C2–N3–C4 141°, N3–C4–C5 113°, C4–C5–C6 133°, C4–C5–O9 116°, C6–C5–O9 110°, C5–C6–C7 106°, C6–C7–C8 106°, C7–C8–O9 111°, C5–O9–C8 107°

C/C=C/C=N/[C@@H]1CO1

17
C/C=C/C=N/[C@@H]1CO1
C 1.893 0.401 2.908
C 1.396 0.434 1.503
C 0.136 0.175 1.134
C -0.282 0.225 -0.257
N -1.489 -0.028 -0.589
C -1.815 0.020 -1.968
C -1.457 -1.078 -2.861
O -0.786 0.190 -2.943
H 2.294 1.373 3.199
H 1.097 0.135 3.600
H 2.702 -0.321 3.016
H 2.116 0.688 0.730
H -0.622 -0.082 1.864
H 0.469 0.482 -1.005
H -2.714 0.587 -2.171
H -0.854 -1.881 -2.455
H -2.084 -1.321 -3.708

Bonds of each atom but hydrogen, with their lengths:
C1: C2 1.491, H9 1.091, H10 1.088, H11 1.090
C2: C1 1.491, C3 1.338, H12 1.086
C3: C2 1.338, C4 1.453, H13 1.083
C4: C3 1.453, N5 1.277, H14 1.091
N5: C4 1.277, C6 1.418
C6: N5 1.418, C7 1.460, O8 1.428, H15 1.082
C7: C6 1.460, O8 1.437, H16 1.083, H17 1.081
O8: C6 1.428, C7 1.437

Angles: C1–C2–C3 125°, C2–C3–C4 122°, C3–C4–N5 121°, C4–N5–C6 118°, N5–C6–C7 121°, N5–C6–O8 120°, C7–C6–O8 60°, C6–C7–O8 59°, C6–O8–C7 61°